# Enthalpies of isomers, computed (gas phase, 298.15 K)

## C7H6O3 (±0.02 eV)

isomer: relative enthalpy (eV)
- O=C(O)[C@@H]1C=CC=CC1=O: 0.000
- CC(=O)c1cocc1C=O: 0.731
- C#CC(=O)CC(=O)C(C)=O: 2.119
- C#CCC(=O)CC(=O)C=O: 2.316

## C13H24N2S (±0.011 eV)

- C1CNCC[C@@H]2[C@H](C1)CS[C@@H]1CNCC[C@@H]21: 0.000
- C1CNCC[C@@H]2[C@@H](C1)CS[C@H]1CNCC[C@H]21: 0.201
- C1CNCC[C@@H]2[C@@H](C1)CS[C@@H]1CNCC[C@H]21: 0.244
- C1CNCC[C@@H]2[C@H](C1)CS[C@@H]1CNCC[C@H]21: 0.346

## C12H12ClNO3 (±0.03 eV)

- CC(=O)NC(=O)CCC(=O)c1ccc(Cl)cc1: 0.000
- CC(=O)N[C@@H](O)/C=C/C(=O)c1ccc(Cl)cc1: 0.948
- Cc1ccc(C(=O)[C@@H]2[C@@H](C=O)CO[C@@H]2Cl)nc1: 1.448
- O=C1[C@@H](CCl)CC[C@@H]1c1ccc([N+](=O)[O-])cc1: 3.434
- C=C[C@@H](CCl)O/C=C\c1ccc([N+](=O)[O-])cc1: 4.991
- C=C[C@@H](OC/C=C/c1ccc(Cl)cc1)[N+](=O)[O-]: 5.097

## C13H24N2 (±0.011 eV)

- C1CC[C@@H]2CNCC[C@@]23CNCC[C@@H]3C1: 0.000
- C1CC[C@@H]2CNCC[C@]23CNCC[C@H]3C1: 0.114
- C1CC[C@@H]2CNCC[C@]23CNCC[C@@H]3C1: 0.184
- C1CC[C@@H]2CNCC[C@@]23CNCC[C@H]3C1: 0.275

## C9H18FN (±0.02 eV)

- CC(C)(C)N1CCC(F)CC1: 0.000
- CN[C@@H]1CC[C@@H](C)CC[C@H]1F: 0.095
- CC(C)(C)C1CCN(F)CC1: 1.513

## C11H14N2O (±0.01 eV)

- c1ccc(NC[C@@H]2[C@@H]3NCO[C@H]23)cc1: 0.000
- c1ccc(NC[C@@H]2[C@H]3NCO[C@@H]23)cc1: 0.020

## C9H15BN2O3S (±0.011 eV)

- CCO/C(=C\C(C)C)c1nsnc1B(O)O: 0.000
- CCO/C(=C/C(C)C)c1nsnc1B(O)O: 0.003

## C7H8FNO2 (±0.009 eV)

- N#CC[C@@H](O)/C=C\C(=O)CF: 0.000
- N#CC[C@@H](O)/C=C/C(=O)CF: 0.003